Electron affinities of radicals (computed, gas phase, 298.15 K, ±2 kJ/mol)

radical,anion,electron affinity (kJ/mol)
CCc1cccc([N]CN(C)C)c1,CCc1cccc([N-]CN(C)C)c1,170.8
CCc1cccc([N]CF)c1,CCc1cccc([N-]CF)c1,200.3